Calculated electron affinities of radicals (isolated molecules, 298.15 K, ±2 kJ/mol)

radical: anion, electron affinity (kJ/mol)
[CH2]C(=O)OCCCCO[N+](=O)[O-]: [CH2-]C(=O)OCCCCO[N+](=O)[O-], 203.5
COC=CC([O])C(C)(C)C: COC=CC([O-])C(C)(C)C, 209.6
OB(O)C(O)[S]: OB(O)C(O)[S-], 258.8
[C]#CC1CC(Br)CC1C(F)(F)F: [C-]#CC1CC(Br)CC1C(F)(F)F, 336.4
[O]B(O)C(O)S: [O-]B(O)C(O)S, 351.8